Distorted molecules: computed positions (bohr) and forces (hartree/bohr, ±0.00018); atoms in the order of the SMILES, hydrogens last

FC(F)(F)O[C@H]1C=CCCC1:

Energy above the relaxed shape: 0.0158 hartree

atom x y z Fx Fy Fz
F1 6.029 0.857 -0.612 -0.0051 0.0024 -0.0250
C2 4.985 0.463 1.609 0.0389 0.0212 0.0362
F3 6.026 2.192 3.172 -0.0109 0.0017 -0.0031
F4 5.917 -1.724 2.406 -0.0055 -0.0208 0.0015
O5 2.521 0.656 1.752 -0.0055 0.0006 -0.0045
C6 1.213 -1.011 0.062 -0.0352 -0.0383 0.0169
C7 -1.024 -2.198 1.631 0.0705 0.0009 -0.0003
C8 -3.341 -1.493 1.219 -0.0596 -0.0284 0.0329
C9 -4.259 0.308 -0.660 0.0258 0.0365 -0.0081
C10 -2.005 2.053 -1.505 -0.0223 -0.0044 -0.0154
C11 0.235 0.409 -2.202 -0.0006 -0.0028 0.0002
H12 2.424 -2.643 -0.434 -0.0004 0.0137 -0.0012
H13 -0.417 -3.548 3.136 -0.0105 0.0140 -0.0151
H14 -4.840 -2.399 2.453 0.0175 0.0103 -0.0161
H15 -5.105 -0.618 -2.264 -0.0005 -0.0061 -0.0086
H16 -5.728 1.481 0.131 -0.0055 0.0030 0.0048
H17 -2.628 3.205 -3.144 0.0055 -0.0070 0.0081
H18 -1.462 3.378 -0.037 -0.0025 -0.0005 0.0059
H19 1.785 1.482 -2.970 0.0042 0.0055 -0.0063
H20 -0.370 -0.974 -3.600 0.0016 -0.0015 -0.0027

CC(=O)C[C@H](O)C(=O)CS:

Energy above the relaxed shape: 0.0947 hartree

atom x y z Fx Fy Fz
C1 -3.711 -2.460 -3.148 -0.1971 -0.0442 -0.1142
C2 -1.607 -2.119 -2.040 0.2438 0.0703 0.1616
O3 -0.801 -3.095 -0.014 -0.0338 -0.0100 -0.0376
C4 0.290 0.145 -2.807 -0.0171 -0.0325 0.0327
C5 2.183 0.888 -0.679 -0.0572 0.0076 -0.0065
O6 3.893 -0.952 -0.306 0.0472 -0.0327 0.0114
C7 0.816 1.769 1.842 -0.0449 0.0284 -0.0742
O8 -1.256 2.893 1.700 0.0425 -0.0260 0.0038
C9 2.196 1.317 4.108 -0.1257 -0.0523 0.0579
S10 0.929 3.090 6.768 -0.0140 0.0048 -0.0019
H11 -4.696 -4.206 -2.647 0.0055 -0.0006 0.0004
H12 -5.192 -1.011 -2.925 0.0131 0.0044 0.0079
H13 -3.472 -2.410 -5.210 0.0005 -0.0034 0.0009
H14 -0.856 1.712 -2.974 -0.0280 0.0367 -0.0167
H15 1.192 -0.334 -4.531 0.0130 0.0008 -0.0162
H16 3.030 2.691 -1.308 0.0088 -0.0112 0.0011
H17 3.128 -2.614 -0.029 -0.0045 0.0229 -0.0028
H18 3.993 1.502 4.194 0.1236 0.0156 -0.0102
H19 1.814 -0.807 4.456 0.0060 0.0276 -0.0036
H20 -1.350 3.695 5.649 0.0185 -0.0061 0.0063

F[C@H]([SiH3])Cc1ccc(C(F)(F)F)cc1:

Energy above the relaxed shape: 0.0104 hartree

atom x y z Fx Fy Fz
F1 5.102 -0.499 3.188 0.0001 0.0000 0.0002
C2 3.435 1.476 3.830 0.0000 0.0002 -0.0002
Si3 0.694 0.011 5.625 -0.0001 0.0000 -0.0002
C4 2.744 2.911 1.430 0.0002 0.0000 0.0001
C5 1.052 1.438 -0.314 -0.0006 0.0000 -0.0001
C6 2.000 -0.584 -1.715 0.0002 0.0000 -0.0003
C7 0.416 -2.019 -3.237 -0.0009 0.0006 0.0002
C8 -2.142 -1.431 -3.377 -0.0033 0.0049 0.0068
C9 -3.879 -3.032 -4.937 -0.0353 0.0402 0.0666
F10 -2.774 -4.056 -6.705 0.0562 -0.0501 -0.0876
F11 -4.931 -4.883 -3.560 -0.0080 -0.0040 0.0115
F12 -5.783 -1.685 -5.916 -0.0110 0.0087 0.0020
C13 -3.115 0.588 -2.009 0.0015 0.0001 0.0008
C14 -1.515 2.009 -0.488 -0.0002 0.0007 0.0004
H15 4.498 2.742 5.069 -0.0001 -0.0001 -0.0001
H16 -1.210 2.003 6.072 0.0000 0.0000 0.0001
H17 -0.419 -2.064 4.145 0.0000 -0.0001 0.0001
H18 1.642 -0.941 8.064 0.0001 0.0000 0.0000
H19 4.497 3.422 0.470 0.0001 0.0000 0.0001
H20 1.814 4.665 1.991 0.0000 -0.0002 -0.0001
H21 3.986 -1.045 -1.598 0.0001 -0.0001 0.0001
H22 1.164 -3.581 -4.314 0.0005 -0.0004 -0.0001
H23 -5.098 1.055 -2.140 0.0001 -0.0003 -0.0001
H24 -2.275 3.584 0.577 0.0004 -0.0003 -0.0003

O=C(CC1CCC1)O/N=C\[C@H]1CO1:

Energy above the relaxed shape: 0.3978 hartree

atom x y z Fx Fy Fz
O1 3.007 0.996 -2.557 -0.0484 -0.0283 0.1113
C2 1.626 0.799 -0.494 0.0161 0.0646 -0.1547
C3 1.083 -1.393 1.109 -0.0143 -0.0289 -0.0663
C4 2.981 -3.580 0.262 -0.5989 -0.2630 0.0239
C5 1.860 -6.209 1.654 0.0373 0.1005 0.1137
C6 2.180 -7.489 -0.583 0.1242 0.0228 -0.0986
C7 1.949 -4.829 -2.320 -0.1459 -0.0623 0.2441
O8 0.165 3.064 -0.394 0.0156 -0.0346 0.0226
N9 -1.792 3.131 1.572 0.1022 -0.1507 -0.0184
C10 -2.926 5.017 1.286 -0.1171 0.1419 0.0811
C11 -2.341 7.409 0.103 0.0663 -0.0789 -0.0267
C12 -4.219 8.841 -0.912 -0.2080 -0.0573 -0.1921
O13 -3.422 9.654 1.070 0.0929 0.0718 0.1857
H14 1.369 -0.533 2.768 0.0166 0.0134 0.0834
H15 -1.027 -1.876 1.131 0.0316 0.0066 -0.0084
H16 4.234 -2.828 0.210 0.5025 0.2494 -0.0114
H17 3.004 -6.457 3.544 -0.0243 -0.0142 -0.0366
H18 -0.222 -6.038 2.135 0.0258 0.0097 -0.0032
H19 4.331 -8.180 -0.880 -0.0398 0.0224 0.0075
H20 1.377 -9.146 -0.664 -0.0642 -0.0849 -0.0250
H21 2.928 -4.714 -3.651 0.1581 0.0144 -0.2087
H22 -0.041 -4.559 -2.862 0.0074 0.0099 0.0109
H23 -4.256 5.125 2.975 0.0003 0.0060 -0.0269
H24 -0.582 6.981 -0.960 0.0003 0.0382 0.0139
H25 -6.436 8.001 -0.935 0.0527 0.0163 0.0032
H26 -4.057 9.884 -2.594 0.0110 0.0151 -0.0244